Reaction thermochemistry, calculated (isolated molecules, 298.15 K, from a machine-learned potential, ±0.03 eV):

reaction: type, heat of reaction (eV)
- CC(C)c1cncc(Br)c1 + O[N+](=O)[O-] → CC(C)c1cncc(Br)c1[N+](=O)[O-] + O: nitration of the aromatic ring with nitric acid, -0.959
- CC(C)c1cncc(C#N)c1 + O[N+](=O)[O-] → CC(C)c1cnc([N+](=O)[O-])c(C#N)c1 + O: nitration of the aromatic ring with nitric acid, -0.992
- CC(C)c1cncc(C(C)(C)C)c1 + ClCl → CC(C)c1cc(C(C)(C)C)cnc1Cl + Cl: chlorination of the aromatic ring, -1.351
- CC(C)c1cncc(C(F)(F)F)c1 + C → CC + CCc1cncc(C(F)(F)F)c1: exchange of groups with methane, 0.174
- CC(C)c1cncc(C(N)=O)c1 + O → CC(C)c1cncc(C(=O)O)c1 + N: hydrolysis of the C(=O)-N bond, 0.014
- CC(C)c1cncc(C=O)c1 + CN → CN=Cc1cncc(C(C)C)c1 + O: imine formation with methylamine, -0.251
- CC(C)c1cncc(CN)c1 + O[N+](=O)[O-] → CC(C)c1cncc(CN)c1[N+](=O)[O-] + O: nitration of the aromatic ring with nitric acid, -1.133
- CC(C)c1cncc(Cc2ccccc2)c1 + C → Cc1ccccc1 + Cc1cncc(C(C)C)c1: exchange of groups with methane, 0.127